Conformers (calculated, gas phase, atoms numbered as in the SMILES, hydrogens last, machine-learned potential, ±0.004 eV):

NC(=O)[C@H]1CC[C@@H]([C@H]2CO2)C1

conformer: shape, ΔE (eV)
1: H12-N1-C2-O3 -3°; N1-C2-C4-C5 -89°; C6-C7-C8-C9 -16°; hydrogen bond N1-H···O10 2.02 Å, 0.000
2: H12-N1-C2-O3 175°; N1-C2-C4-C5 85°; C6-C7-C8-C9 -144°, 0.047
3: H12-N1-C2-O3 178°; N1-C2-C4-C5 97°; C6-C7-C8-C9 -148°, 0.052
4: H12-N1-C2-O3 -180°; N1-C2-C4-C5 107°; C6-C7-C8-C9 -142°, 0.056
5: H12-N1-C2-O3 5°; N1-C2-C4-C5 -56°; C6-C7-C8-C9 -11°; hydrogen bond N1-H···O10 2.02 Å, 0.061

C[Si](C)(C)c1ccc(CF)s1

1: C1-Si2-C5-C6 -132°; C7-C8-C9-F10 -101°, 0.000
2: C1-Si2-C5-C6 -12°; C7-C8-C9-F10 100°, 0.001

N#C[C@H]1CN(F)CCO1

1: C2 on C3 equatorial; F6 on N5 axial, 0.000
2: C2 on C3 axial; F6 on N5 axial, 0.044
3: differs in other angles, 0.293
4: differs in other angles, 0.316

16
N#C[C@H]1CN(F)CCO1 conformer 1, 0.000 eV
N -0.367 0.043 -3.666
C -0.443 -0.010 -2.514
C -0.494 -0.135 -1.054
C 0.739 -0.885 -0.550
N 0.809 -0.930 0.905
F -0.356 -1.692 1.284
C 0.575 0.393 1.486
C -0.641 1.093 0.913
O -0.548 1.166 -0.506
H -1.396 -0.695 -0.787
H 1.640 -0.365 -0.878
H 0.760 -1.905 -0.925
H 1.478 0.963 1.264
H 0.496 0.270 2.564
H -1.557 0.569 1.198
H -0.696 2.119 1.266

16
N#C[C@H]1CN(F)CCO1 conformer 2, 0.044 eV
N -0.008 2.654 -1.623
C -0.425 1.851 -0.903
C -0.991 0.863 0.042
C -1.157 -0.529 -0.574
N 0.073 -1.298 -0.700
F 0.837 -0.589 -1.691
C 0.885 -1.203 0.512
C 1.045 0.218 1.011
O -0.237 0.805 1.231
H -1.976 1.232 0.327
H -1.793 -1.114 0.092
H -1.627 -0.477 -1.553
H 0.363 -1.806 1.256
H 1.847 -1.664 0.300
H 1.551 0.236 1.972
H 1.613 0.820 0.299

16
N#C[C@H]1CN(F)CCO1 conformer 3, 0.293 eV
N -1.299 0.329 -3.409
C -0.706 0.214 -2.423
C 0.019 0.122 -1.151
C -0.663 0.981 -0.092
N 0.041 0.946 1.187
F 1.090 1.918 1.044
C 0.760 -0.325 1.369
C 0.010 -1.426 0.653
O 0.053 -1.243 -0.760
H 1.036 0.491 -1.315
H -1.671 0.607 0.085
H -0.735 2.018 -0.404
H 1.760 -0.237 0.941
H 0.849 -0.531 2.433
H 0.482 -2.386 0.846
H -1.026 -1.479 0.997

16
N#C[C@H]1CN(F)CCO1 conformer 4, 0.316 eV
N 1.713 -1.213 -2.174
C 1.465 -0.889 -1.092
C 1.169 -0.498 0.304
C 0.803 0.975 0.432
N -0.469 1.338 -0.197
F -0.126 1.758 -1.523
C -1.320 0.161 -0.402
C -1.155 -0.757 0.789
O 0.157 -1.322 0.849
H 2.074 -0.689 0.882
H 0.701 1.195 1.495
H 1.573 1.621 0.021
H -1.026 -0.358 -1.316
H -2.353 0.489 -0.499
H -1.364 -0.218 1.716
H -1.843 -1.594 0.714

CC(C)[C@H]1CS[C@H]2CC[C@H]([C@H](C=O)c3cnnnc3[N+](=O)[O-])[C@H]2C1

1: C1-C2-C4-C5 53°; C9-C10-C11-C12 75°; C10-C11-C12-O13 -125°; C10-C11-C14-C15 81°; N18-C19-N20-O21 123°, 0.000
2: C1-C2-C4-C5 176°; C9-C10-C11-C12 175°; C10-C11-C12-O13 -15°; C10-C11-C14-C15 50°; N18-C19-N20-O21 -59°; C2 on C4 equatorial; C8 on C7 axial; C10 on C23 equatorial, 0.026
3: C1-C2-C4-C5 -69°; C9-C10-C11-C12 175°; C10-C11-C12-O13 -15°; C10-C11-C14-C15 61°; N18-C19-N20-O21 -105°; C2 on C4 equatorial; C8 on C7 axial; C10 on C23 equatorial, 0.033
4: C1-C2-C4-C5 55°; C9-C10-C11-C12 176°; C10-C11-C12-O13 173°; C10-C11-C14-C15 -129°; N18-C19-N20-O21 -126°; C2 on C4 equatorial; C8 on C7 axial; C10 on C23 equatorial, 0.064
5: C1-C2-C4-C5 56°; C9-C10-C11-C12 161°; C10-C11-C12-O13 -140°; C10-C11-C14-C15 -104°; N18-C19-N20-O21 136°; C2 on C4 equatorial; C8 on C7 axial; C10 on C23 equatorial, 0.105

CC(C)[C@H]1CS[C@H]2CC[C@H]([C@H](C=O)c3cnnnc3[N+](=O)[O-])[C@@H]2C1

1: C1-C2-C4-C5 60°; C9-C10-C11-C12 69°; C10-C11-C12-O13 -113°; C10-C11-C14-C15 65°; N18-C19-N20-O21 125°; C2 on C4 axial; C8 on C7 equatorial; C10 on C23 equatorial, 0.000
2: C1-C2-C4-C5 63°; C9-C10-C11-C12 150°; C10-C11-C12-O13 -144°; C10-C11-C14-C15 -101°; N18-C19-N20-O21 137°; C2 on C4 axial; C8 on C7 equatorial; C10 on C23 equatorial, 0.044
3: C1-C2-C4-C5 63°; C9-C10-C11-C12 -63°; C10-C11-C12-O13 -126°; C10-C11-C14-C15 112°; N18-C19-N20-O21 -59°; C2 on C4 axial; C8 on C7 equatorial; C10 on C23 equatorial, 0.081
4: C1-C2-C4-C5 60°; C9-C10-C11-C12 172°; C10-C11-C12-O13 -38°; C10-C11-C14-C15 45°; N18-C19-N20-O21 125°, 0.117
5: C1-C2-C4-C5 178°; C9-C10-C11-C12 172°; C10-C11-C12-O13 -41°; C10-C11-C14-C15 60°; N18-C19-N20-O21 71°, 0.131

CC(C)[C@H]1CS[C@H]2CC[C@H]([C@@H](C=O)c3cnnnc3[N+](=O)[O-])[C@H]2C1

1: C1-C2-C4-C5 165°; C9-C10-C11-C12 62°; C10-C11-C12-O13 108°; C10-C11-C14-C15 -62°; N18-C19-N20-O21 -59°; C2 on C4 equatorial; C8 on C7 axial; C10 on C23 equatorial, 0.000
2: C1-C2-C4-C5 166°; C9-C10-C11-C12 61°; C10-C11-C12-O13 19°; C10-C11-C14-C15 -51°; N18-C19-N20-O21 -124°; C2 on C4 equatorial; C8 on C7 axial; C10 on C23 equatorial, 0.017
3: C1-C2-C4-C5 -59°; C9-C10-C11-C12 173°; C10-C11-C12-O13 116°; C10-C11-C14-C15 -76°; N18-C19-N20-O21 -114°; C2 on C4 equatorial; C8 on C7 axial; C10 on C23 equatorial, 0.044
4: C1-C2-C4-C5 -70°; C9-C10-C11-C12 169°; C10-C11-C12-O13 129°; C10-C11-C14-C15 -82°; N18-C19-N20-O21 -122°, 0.044
5: C1-C2-C4-C5 56°; C9-C10-C11-C12 63°; C10-C11-C12-O13 -106°; C10-C11-C14-C15 -58°; N18-C19-N20-O21 -62°; C2 on C4 equatorial; C8 on C7 axial; C10 on C23 equatorial, 0.069